# Geometry and vibrations of C#Cc1cocc1C#C, C8H4O (computed, gas phase, Å, at the energy minimum)

13
C8H4O
C 1.4700 0.1821 0.9774
C 2.2512 -0.1776 1.8232
C -1.5235 -2.4054 0.5629
H -2.1239 0.5180 -1.9658
C -0.6640 -0.1248 -0.4085
H 2.9429 -0.4917 2.5643
O -0.4924 1.7475 -1.6155
C -1.2324 0.6375 -1.3797
C 0.5732 1.7006 -0.7801
H 1.2686 2.5164 -0.8390
C 0.5347 0.5812 -0.0102
C -1.1395 -1.3563 0.1084
H -1.8649 -3.3276 0.9627

Frequencies (harmonic, cm-1): 95, 146, 175, 186, 408, 430, 486, 496, 604, 611, 616, 621, 641, 671, 672, 673, 786, 816, 894, 1085, 1157, 1198, 1248, 1307, 1368, 1576, 1615, 2180, 2182, 3292, 3296, 3463, 3464
Zero-point energy: 230 kJ/mol
Entropy at 298.15 K (vibrations below 60 cm^-1 counted as 60): 358.5 J/(mol K)
Rotational constants (GHz): 2.014, 1.853, 0.965